Enthalpies of isomers (computed, gas phase, 298.15 K):

C10H11NO2 (±0.6 kcal/mol)

isomer                 relative enthalpy (kcal/mol)
CC(=O)NCC=C=Cc1ccco1   23.3
O=C(/C=C/c1ccncc1)CCO  0.0

C9H18ClNO2 (±0.6 kcal/mol)

isomer                              relative enthalpy (kcal/mol)
CCO[C@@H]1C[C@H](CCO)NC[C@H]1Cl     13.9
CCO[C@@]1(OC)CC[C@@H](Cl)C[C@@H]1N  7.8
COC[C@@H](Cl)C(=O)NCC(C)(C)C        0.0

C8H14O (±0.19 kcal/mol)

isomer                  relative enthalpy (kcal/mol)
CC[C@@H]1CCC[C@@H]1C=O  1.4
CC[C@@H]1CCC[C@H]1C=O   0.0